Distorted molecules, computed positions (bohr), displacements from the relaxed shape (bohr), forces (hartree/bohr, ±0.00018) and work on the way back, half of force times distance (hartree). Atoms in the order of the SMILES, hydrogens last

CS/C=C/[C@@H]1C[C@@H]1S(C)(=O)=O

23
positions, displacements, forces, work
C 3.415 -4.175 3.759 0.013 -0.084 0.184 -0.0218 0.0570 0.0223 0.0005
S 0.389 -3.776 5.240 -0.097 0.067 -0.050 0.0168 -0.0121 0.0323 0.0020
C -1.446 -2.412 3.031 0.022 0.019 -0.021 -0.0007 0.0196 -0.0638 -0.0008
C -0.752 -1.718 0.495 0.115 0.014 -0.201 -0.1509 -0.0189 0.1432 0.0232
C -2.899 -0.706 -0.888 -0.165 -0.151 0.125 0.0847 0.0261 -0.0946 0.0149
C -2.293 -0.842 -3.997 0.144 -0.085 -0.171 -0.0677 0.0352 0.0639 0.0118
C -2.127 1.592 -2.554 -0.004 -0.183 0.032 -0.0145 0.0230 -0.0304 0.0026
S 0.996 3.093 -2.778 0.105 -0.060 -0.207 -0.0195 0.0212 0.0958 0.0116
C 1.001 4.664 0.708 -0.103 0.171 0.234 0.0422 -0.0011 -0.0822 0.0119
O 2.932 1.120 -2.824 0.182 -0.062 -0.077 -0.0193 0.0240 -0.0162 0.0019
O 0.826 5.349 -4.298 -0.062 0.182 0.082 0.0067 -0.0222 -0.0219 0.0031
H 3.135 -5.155 2.197 -0.034 0.120 0.288 -0.0162 -0.0543 -0.0740 0.0136
H 4.136 -2.423 3.016 0.043 -0.188 -0.006 0.0084 0.0125 0.0108 0.0010
H 4.671 -5.195 4.853 -0.077 -0.226 0.001 0.0227 -0.0121 0.0303 -0.0005
H -3.409 -2.180 3.812 -0.044 -0.039 0.041 0.0210 0.0000 -0.0149 0.0008
H 1.002 -1.988 0.069 -0.016 0.006 0.111 0.0987 -0.0091 -0.0443 0.0033
H -4.802 -0.681 -0.345 -0.148 -0.139 -0.040 -0.0182 -0.0057 0.0127 -0.0015
H -3.987 -0.933 -5.052 0.105 0.089 -0.065 -0.0081 -0.0084 -0.0154 0.0003
H -0.678 -1.707 -4.587 0.043 -0.064 -0.101 0.0402 -0.0248 -0.0110 -0.0022
H -3.641 3.089 -2.982 -0.054 -0.090 -0.152 0.0271 -0.0241 0.0071 0.0002
H -0.701 5.861 0.649 -0.308 -0.019 -0.044 0.0187 0.0020 0.0030 0.0030
H 0.744 2.967 1.677 -0.207 -0.027 -0.195 0.0019 -0.0201 0.0309 0.0029
H 3.099 5.430 0.546 0.156 0.025 -0.023 -0.0522 -0.0077 0.0165 0.0044

Sum of the work: 0.1078 hartree. Energy above the relaxed shape: 0.1146 hartree

C=C[C@@H](N/C=C/Cc1ccccc1)SC

32
positions, displacements, forces, work
C 6.491 -0.666 -5.685 0.062 0.032 0.056 -0.0065 0.0032 -0.0093 0.0004
C 4.591 0.986 -5.692 0.042 0.011 -0.033 -0.0055 -0.0123 0.0222 0.0005
C 2.491 1.053 -3.806 -0.017 -0.005 -0.107 0.0691 0.0088 0.0505 0.0033
N 2.833 -0.875 -1.877 0.018 -0.012 -0.067 -0.0505 0.0007 -0.0241 -0.0003
C 0.914 -1.205 -0.126 -0.013 -0.172 -0.155 -0.0191 0.0195 0.0523 0.0056
C 1.254 -1.424 2.464 -0.068 0.179 0.010 0.0532 -0.0424 -0.0424 0.0058
C -0.573 -2.176 4.415 0.162 -0.224 0.023 -0.0762 0.1108 -0.0178 0.0188
C -3.411 -1.464 3.461 -0.060 0.010 0.068 0.0274 -0.1027 -0.0101 0.0017
C -4.347 0.842 3.158 -0.061 -0.142 -0.065 0.0337 0.0932 0.0290 0.0086
C -6.644 1.549 2.213 0.032 0.102 -0.026 -0.0488 -0.0826 -0.0273 0.0046
C -8.232 -0.496 1.297 -0.064 0.056 -0.108 0.0925 -0.0313 0.0356 0.0058
C -7.300 -3.116 1.450 -0.046 -0.108 -0.114 0.0200 0.0733 0.0240 0.0058
C -4.927 -3.521 2.589 -0.070 -0.060 0.042 0.0031 -0.0254 -0.0025 -0.0006
S 2.324 4.360 -2.383 0.070 0.050 0.053 -0.0266 -0.0121 -0.0312 0.0021
C 5.159 4.262 -0.800 0.033 -0.118 -0.180 0.0034 0.0355 0.0733 0.0086
H 7.811 -0.557 -7.227 -0.031 0.035 -0.017 0.0071 -0.0027 0.0011 0.0002
H 6.585 -2.227 -4.369 0.005 0.002 0.029 0.0018 0.0025 -0.0004 0.0000
H 4.376 2.448 -7.022 -0.060 -0.010 0.040 0.0057 0.0137 -0.0194 0.0006
H 0.842 0.844 -4.722 0.171 0.045 -0.118 -0.0637 -0.0088 -0.0275 0.0040
H 4.464 -0.839 -1.057 -0.107 0.019 0.004 0.0400 0.0024 0.0146 0.0021
H -1.051 -0.794 -0.636 -0.084 -0.063 0.051 0.0096 -0.0066 -0.0129 0.0005
H 3.256 -1.898 3.055 0.009 -0.033 -0.062 -0.0173 0.0136 -0.0059 0.0001
H -0.425 -0.643 5.850 -0.054 0.044 -0.135 0.0081 -0.0193 0.0068 0.0011
H -0.643 -3.948 5.202 -0.006 -0.077 0.049 0.0087 -0.0428 0.0141 -0.0020
H -3.132 2.440 3.871 -0.012 -0.104 0.019 -0.0109 -0.0158 -0.0082 -0.0008
H -7.429 3.353 2.242 -0.053 -0.009 0.119 -0.0018 0.0297 -0.0003 0.0001
H -9.972 -0.290 0.546 0.058 -0.094 -0.097 -0.0551 0.0156 -0.0224 0.0012
H -8.479 -4.600 0.894 -0.078 -0.027 -0.031 -0.0132 -0.0199 -0.0097 -0.0009
H -4.198 -5.570 2.781 -0.051 -0.196 0.117 -0.0119 0.0373 -0.0030 0.0035
H 4.939 3.041 0.914 -0.069 -0.046 -0.062 0.0098 0.0031 -0.0163 -0.0001
H 5.433 6.231 0.100 0.100 -0.062 0.004 -0.0051 -0.0273 -0.0160 -0.0006
H 6.807 3.925 -1.852 0.052 0.002 -0.060 0.0191 -0.0111 -0.0168 -0.0010

Sum of the work: 0.0788 hartree. Energy above the relaxed shape: 0.0798 hartree